Computed enthalpies of isomers (isolated molecules, 298.15 K, ±0.016 eV)

**C14H19BN4O4Si**

isomer: enthalpy above the lowest of these (eV)
C[Si](C)(C)c1c(B(O)O/C=N/O)c[nH]c1NC(=O)c1cccnc1: 0.000
C[Si](C)(C)c1c(B(O)O/C=N\O)c[nH]c1NC(=O)c1cccnc1: 0.086

**C8H8Si**

C#Cc1ccc([SiH3])cc1: 0.000
C#Cc1cccc([SiH3])c1: 0.001